## Bond dissociation enthalpies of FC=CC1CC1Cc1ccccc1 (calculated, gas phase, 298.15 K, from a machine-learned potential, ±2 kJ/mol)

{"bond": "C-H", "radicals_formed": "FC=CC1CC1[CH]c1ccccc1 + hydrogen atom ([H])", "bond_dissociation_enthalpy_kj_per_mol": 363.1}
{"bond": "C-C", "radicals_formed": "FC=CC1[CH]C1 + benzyl radical ([CH2]c1ccccc1)", "bond_dissociation_enthalpy_kj_per_mol": 368.8}
{"bond": "C-H", "radicals_formed": "FC=C[C]1CC1Cc1ccccc1 + hydrogen atom ([H])", "bond_dissociation_enthalpy_kj_per_mol": 401.2}
{"bond": "C-C", "radicals_formed": "[CH2]C1CC1C=CF + phenyl radical ([c]1ccccc1)", "bond_dissociation_enthalpy_kj_per_mol": 422.9}
{"bond": "C-H", "radicals_formed": "FC=CC1C[C]1Cc1ccccc1 + hydrogen atom ([H])", "bond_dissociation_enthalpy_kj_per_mol": 448.7}
{"bond": "C-H", "radicals_formed": "FC=CC1[CH]C1Cc1ccccc1 + hydrogen atom ([H])", "bond_dissociation_enthalpy_kj_per_mol": 459.2}
{"bond": "C-H", "radicals_formed": "FC=[C]C1CC1Cc1ccccc1 + hydrogen atom ([H])", "bond_dissociation_enthalpy_kj_per_mol": 460.9}
{"bond": "C-H", "radicals_formed": "FC=CC1CC1Cc1c[c]ccc1 + hydrogen atom ([H])", "bond_dissociation_enthalpy_kj_per_mol": 470.3}
{"bond": "C-H", "radicals_formed": "FC=CC1CC1Cc1[c]cccc1 + hydrogen atom ([H])", "bond_dissociation_enthalpy_kj_per_mol": 470.8}
{"bond": "C-H", "radicals_formed": "FC=CC1CC1Cc1cc[c]cc1 + hydrogen atom ([H])", "bond_dissociation_enthalpy_kj_per_mol": 472.0}
{"bond": "C-H", "radicals_formed": "F[C]=CC1CC1Cc1ccccc1 + hydrogen atom ([H])", "bond_dissociation_enthalpy_kj_per_mol": 476.8}
{"bond": "C-C", "radicals_formed": "[CH]=CF + [CH]1CC1Cc1ccccc1", "bond_dissociation_enthalpy_kj_per_mol": 480.0}
{"bond": "C-F", "radicals_formed": "fluorine atom ([F]) + [CH]=CC1CC1Cc1ccccc1", "bond_dissociation_enthalpy_kj_per_mol": 525.4}